# Reaction energies (calculated, isolated molecules, 298.15 K, ±3 kJ/mol)

| reaction | ΔH (kJ/mol) | Gibbs energy of reaction (kJ/mol) |
| --- | --- | --- |
| CCC1CCC=C1CC(=O)O + chlorine, ClCl = CCC1CC(Cl)C=C1CC(=O)O + hydrogen chloride, Cl | -131 | -129 |
| CCC1CCC=C1CC(=O)O + methylamine, CN = CCC1CCC=C1CC(=O)NC + water, O | -32 | -29 |
| CCC1CCC=C1CC(C)=O + hydroxylamine, NO = CCC1CCC=C1CC(C)=NO + water, O | -48 | -41 |
| CCC1CCC=C1CC(C)=O + methane, C = ethane, CC + CC(=O)CC1=CCCC1C | 12 | 8 |
| CCC1CCC=C1N(C)C + hydrogen, [H][H] = CCC1CCCC1N(C)C | -89 | -50 |
| CCC1CCC=C1N(C)C + chlorine, ClCl = CCC1CCC=C1N(C)CCl + hydrogen chloride, Cl | -143 | -141 |
| CN(C)C1=CCCC1F + hydrogen bromide, Br = CN(C)C1(Br)CCCC1F | -74 | -28 |
| CN(C)C1=CCCC1F + hydrogen bromide, Br = CN(C)C1C(F)CCC1Br | -41 | 6 |
| COC(=O)C1=CCCC1 + methane, C = CC1=CCCC1 + methyl formate, COC=O | 39 | 31 |
| COC(=O)C1=CCCC1 + bromine, BrBr = COC(=O)C1(Br)CCCC1Br | -101 | -53 |
| COC(=O)C1=CCCC1[N+](=O)[O-] + hydrogen bromide, Br = COC(=O)C1(Br)CCCC1[N+](=O)[O-] | -43 | 6 |
| COC(=O)C1=CCCC1[N+](=O)[O-] + methane, C = CC1=CCCC1[N+](=O)[O-] + methyl formate, COC=O | 30 | 22 |
| COC(=O)C1C=CCC1 + hydrogen chloride, Cl = COC(=O)C1CCC(Cl)C1 | -63 | -17 |
| COC(=O)C1C=CCC1 + bromine, BrBr = COC(=O)C1CCC(Br)C1Br | -120 | -71 |
| COC(=O)C1CCC=C1C + hydrogen chloride, Cl = COC(=O)C1CCC(Cl)C1C | -55 | -8 |
| COC(=O)C1CCC=C1C + water, O = CC1=CCCC1C(=O)O + methanol, CO | 21 | 16 |
| COC1=CCCC1SC + water, O = COC1C(O)CCC1SC | -22 | 24 |
| COC1=CCCC1SC + chlorine, ClCl = COC1=CCC(Cl)C1SC + hydrogen chloride, Cl | -124 | -121 |
| COC1C=CCC1 + water, O = COC1CCC(O)C1 | -46 | 2 |
| COC1C=CCC1 + hydrogen bromide, Br = COC1CCCC1Br | -72 | -27 |
| COC1CCC=C1N(C)C + hydrogen chloride, Cl = COC1CCCC1(Cl)N(C)C | -60 | -14 |
| COC1CCC=C1N(C)C + water, O = COC1CCCC1(O)N(C)C | -46 | 5 |
| COCC1=CCCC1 + methane, C = CC1=CCCC1 + dimethyl ether, COC | 18 | 12 |
| COCC1=CCCC1 + hydrogen, [H][H] = methoxymethylcyclopentane, COCC1CCCC1 | -107 | -72 |